**Computed conformers of C[C@H](CC[N+](=O)[O-])C(F)(F)F (isolated molecules, atoms numbered as in the SMILES, hydrogens last, from a machine-learned potential, ±0.4 kJ/mol)**

conformer	shape	energy above the lowest (kJ/mol)
1	C1-C2-C3-C4 59°; C2-C3-C4-N5 58°; C3-C4-N5-O6 -108°; C1-C2-C8-F9 61°	0.00
2	C1-C2-C3-C4 157°; C2-C3-C4-N5 -63°; C3-C4-N5-O6 150°; C1-C2-C8-F9 -179°	1.54
3	C1-C2-C3-C4 -52°; C2-C3-C4-N5 77°; C3-C4-N5-O6 41°; C1-C2-C8-F9 -59°	4.93
4	C1-C2-C3-C4 175°; C2-C3-C4-N5 -168°; C3-C4-N5-O6 -85°; C1-C2-C8-F9 -54°	5.28
5	C1-C2-C3-C4 -61°; C2-C3-C4-N5 172°; C3-C4-N5-O6 -82°; C1-C2-C8-F9 -62°	6.28